Calculated conformers (gas phase, atoms numbered as in the SMILES, hydrogens last, from a machine-learned potential, ±0.1 kcal/mol)

CN(C)/C=N/OC(=O)C[C@H]1CO1:

| conformer | shape | ΔE (kcal/mol) |
| --- | --- | --- |
| 1 | C1-N2-C4-N5 -155°; C4-N5-O6-C7 178°; N5-O6-C7-O8 179°; O6-C7-C9-C10 -179°; C7-C9-C10-C11 95° | 0.00 |
| 2 | C1-N2-C4-N5 -7°; C4-N5-O6-C7 174°; N5-O6-C7-O8 -2°; O6-C7-C9-C10 177°; C7-C9-C10-C11 94° | 0.21 |
| 3 | C1-N2-C4-N5 -153°; C4-N5-O6-C7 -159°; N5-O6-C7-O8 6°; O6-C7-C9-C10 -159°; C7-C9-C10-C11 97° | 0.25 |
| 4 | C1-N2-C4-N5 154°; C4-N5-O6-C7 177°; N5-O6-C7-O8 -3°; O6-C7-C9-C10 156°; C7-C9-C10-C11 -154° | 0.42 |
| 5 | C1-N2-C4-N5 -155°; C4-N5-O6-C7 177°; N5-O6-C7-O8 178°; O6-C7-C9-C10 77°; C7-C9-C10-C11 86° | 0.63 |

CN(C)/C=N\OC(=O)C[SiH3]:

| conformer | shape | ΔE (kcal/mol) |
| --- | --- | --- |
| 1 | C1-N2-C4-N5 -8°; C4-N5-O6-C7 176°; N5-O6-C7-O8 -179°; O6-C7-C9-Si10 -84° | 0.00 |
| 2 | C1-N2-C4-N5 -166°; C4-N5-O6-C7 -178°; N5-O6-C7-O8 -180°; O6-C7-C9-Si10 83° | 0.00 |
| 3 | C1-N2-C4-N5 -168°; C4-N5-O6-C7 178°; N5-O6-C7-O8 -180°; O6-C7-C9-Si10 -83° | 0.01 |
| 4 | C1-N2-C4-N5 -164°; C4-N5-O6-C7 171°; N5-O6-C7-O8 -1°; O6-C7-C9-Si10 80° | 1.35 |

CN(C)/C=N/OC(=O)Cc1ccc(C#N)cc1:

| conformer | shape | ΔE (kcal/mol) |
| --- | --- | --- |
| 1 | C1-N2-C4-N5 156°; C4-N5-O6-C7 172°; N5-O6-C7-O8 -179°; O6-C7-C9-C10 -77°; C7-C9-C10-C11 128° | 0.00 |
| 2 | C1-N2-C4-N5 -7°; C4-N5-O6-C7 -172°; N5-O6-C7-O8 -1°; O6-C7-C9-C10 -93°; C7-C9-C10-C11 -66° | 0.28 |
| 3 | C1-N2-C4-N5 7°; C4-N5-O6-C7 152°; N5-O6-C7-O8 -2°; O6-C7-C9-C10 88°; C7-C9-C10-C11 63° | 0.31 |
| 4 | C1-N2-C4-N5 -7°; C4-N5-O6-C7 168°; N5-O6-C7-O8 -4°; O6-C7-C9-C10 -101°; C7-C9-C10-C11 -62° | 0.36 |
| 5 | C1-N2-C4-N5 156°; C4-N5-O6-C7 -144°; N5-O6-C7-O8 4°; O6-C7-C9-C10 -89°; C7-C9-C10-C11 113° | 0.47 |

CN(C)/C=N\OC(=O)Cc1ccc(C#N)cc1:

| conformer | shape | ΔE (kcal/mol) |
| --- | --- | --- |
| 1 | C1-N2-C4-N5 -166°; C4-N5-O6-C7 167°; N5-O6-C7-O8 179°; O6-C7-C9-C10 -78°; C7-C9-C10-C11 120° | 0.00 |
| 2 | C1-N2-C4-N5 -168°; C4-N5-O6-C7 173°; N5-O6-C7-O8 179°; O6-C7-C9-C10 -79°; C7-C9-C10-C11 -61° | 0.00 |
| 3 | C1-N2-C4-N5 168°; C4-N5-O6-C7 -172°; N5-O6-C7-O8 -179°; O6-C7-C9-C10 80°; C7-C9-C10-C11 -117° | 0.01 |

CN(C)/C=N/OC(=O)Cc1ccc(N)cc1:

| conformer | shape | ΔE (kcal/mol) |
| --- | --- | --- |
| 1 | C1-N2-C4-N5 8°; C4-N5-O6-C7 160°; N5-O6-C7-O8 179°; O6-C7-C9-C10 -73°; C7-C9-C10-C11 130° | 0.00 |
| 2 | C1-N2-C4-N5 8°; C4-N5-O6-C7 163°; N5-O6-C7-O8 179°; O6-C7-C9-C10 -73°; C7-C9-C10-C11 -49° | 0.01 |
| 3 | C1-N2-C4-N5 -8°; C4-N5-O6-C7 -165°; N5-O6-C7-O8 -1°; O6-C7-C9-C10 -88°; C7-C9-C10-C11 -66° | 0.13 |
| 4 | C1-N2-C4-N5 -152°; C4-N5-O6-C7 179°; N5-O6-C7-O8 -3°; O6-C7-C9-C10 -91°; C7-C9-C10-C11 -79° | 0.23 |
| 5 | C1-N2-C4-N5 7°; C4-N5-O6-C7 -171°; N5-O6-C7-O8 -1°; O6-C7-C9-C10 -93°; C7-C9-C10-C11 113° | 0.25 |

CN(C)/C=N/OC(=O)Cc1ccco1:

| conformer | shape | ΔE (kcal/mol) |
| --- | --- | --- |
| 1 | C1-N2-C4-N5 -153°; C4-N5-O6-C7 170°; N5-O6-C7-O8 179°; O6-C7-C9-C10 -69°; C7-C9-C10-C11 -39° | 0.00 |
| 2 | C1-N2-C4-N5 154°; C4-N5-O6-C7 166°; N5-O6-C7-O8 180°; O6-C7-C9-C10 -66°; C7-C9-C10-C11 -39° | 0.08 |
| 3 | C1-N2-C4-N5 154°; C4-N5-O6-C7 177°; N5-O6-C7-O8 0°; O6-C7-C9-C10 41°; C7-C9-C10-C11 -117° | 0.29 |
| 4 | C1-N2-C4-N5 7°; C4-N5-O6-C7 -148°; N5-O6-C7-O8 6°; O6-C7-C9-C10 -19°; C7-C9-C10-C11 109° | 0.41 |
| 5 | C1-N2-C4-N5 -7°; C4-N5-O6-C7 -163°; N5-O6-C7-O8 0°; O6-C7-C9-C10 -75°; C7-C9-C10-C11 -91° | 0.49 |